Conformers (computed, gas phase, atoms numbered as in the SMILES, hydrogens last, ±0.4 kJ/mol)

OB(O)[C@H]1C[C@@H]1/C=C/Cc1ccccc1:

| conformer | shape | energy above the lowest (kJ/mol) |
| --- | --- | --- |
| 1 | H16-O1-B2-O3 1°; O1-B2-O3-H17 -180°; O1-B2-C4-C5 -28°; C5-C6-C7-C8 150°; C7-C8-C9-C10 -118° | 0.0 |
| 2 | H16-O1-B2-O3 0°; O1-B2-O3-H17 -180°; O1-B2-C4-C5 -31°; C5-C6-C7-C8 149°; C7-C8-C9-C10 121° | 0.3 |
| 3 | H16-O1-B2-O3 -179°; O1-B2-O3-H17 0°; O1-B2-C4-C5 -28°; C5-C6-C7-C8 149°; C7-C8-C9-C10 -117° | 4.7 |

OB(O)[C@H]1C[C@@H]1/C=C\Cc1ccccc1:

| conformer | shape | energy above the lowest (kJ/mol) |
| --- | --- | --- |
| 1 | H16-O1-B2-O3 0°; O1-B2-O3-H17 -180°; O1-B2-C4-C5 -29°; C5-C6-C7-C8 156°; C7-C8-C9-C10 102° | 0.0 |
| 2 | H16-O1-B2-O3 -180°; O1-B2-O3-H17 0°; O1-B2-C4-C5 150°; C5-C6-C7-C8 147°; C7-C8-C9-C10 -108° | 0.4 |
| 3 | H16-O1-B2-O3 0°; O1-B2-O3-H17 -180°; O1-B2-C4-C5 -31°; C5-C6-C7-C8 149°; C7-C8-C9-C10 -105° | 0.4 |
| 4 | H16-O1-B2-O3 0°; O1-B2-O3-H17 -180°; O1-B2-C4-C5 -28°; C5-C6-C7-C8 150°; C7-C8-C9-C10 -72° | 5.3 |
| 5 | H16-O1-B2-O3 -177°; O1-B2-O3-H17 -173°; O1-B2-C4-C5 33°; C5-C6-C7-C8 165°; C7-C8-C9-C10 67° | 11.6 |

OB(O)[C@H]1C[C@H]1/C=C/Cl:

| conformer | shape | energy above the lowest (kJ/mol) |
| --- | --- | --- |
| 1 | H10-O1-B2-O3 1°; O1-B2-O3-H11 -179°; O1-B2-C4-C5 -20°; C5-C6-C7-C8 -148° | 0.0 |
| 2 | H10-O1-B2-O3 -174°; O1-B2-O3-H11 0°; O1-B2-C4-C5 -5°; C5-C6-C7-C8 -145° | 7.2 |

17
OB(O)[C@H]1C[C@H]1/C=C/Cl conformer 1, 0.0 kJ/mol
O 0.72 0.10 -2.07
B 1.49 -0.06 -0.95
O 2.66 -0.75 -1.08
C 1.01 0.55 0.40
C -0.01 1.67 0.40
C -0.42 0.33 0.91
C -1.38 -0.49 0.16
C -2.23 -1.32 0.76
Cl -3.37 -2.29 -0.11
H 1.12 -0.34 -2.83
H 3.14 -0.83 -0.26
H 1.73 0.60 1.20
H -0.40 1.97 -0.56
H 0.11 2.47 1.12
H -0.50 0.24 1.99
H -1.38 -0.41 -0.92
H -2.28 -1.45 1.83

17
OB(O)[C@H]1C[C@H]1/C=C/Cl conformer 2, 7.2 kJ/mol
O 0.28 -1.85 1.47
B -0.76 -0.97 1.31
O -2.02 -1.46 1.45
C -0.59 0.54 0.99
C 0.75 1.23 0.93
C -0.00 1.00 -0.35
C 0.49 0.02 -1.33
C 0.36 0.19 -2.64
Cl 0.95 -0.96 -3.79
H 1.14 -1.43 1.45
H -2.02 -2.40 1.65
H -1.41 1.17 1.32
H 1.64 0.63 1.08
H 0.83 2.24 1.30
H -0.48 1.87 -0.78
H 0.96 -0.89 -0.96
H -0.10 1.06 -3.09

OB(O)[C@H]1C[C@H]1/C=C\Cl:

| conformer | shape | energy above the lowest (kJ/mol) |
| --- | --- | --- |
| 1 | H10-O1-B2-O3 -179°; O1-B2-O3-H11 1°; O1-B2-C4-C5 159°; C5-C6-C7-C8 -150° | 0.0 |
| 2 | H10-O1-B2-O3 178°; O1-B2-O3-H11 178°; O1-B2-C4-C5 -100°; C5-C6-C7-C8 -161° | 16.0 |
| 3 | H10-O1-B2-O3 -173°; O1-B2-O3-H11 -176°; O1-B2-C4-C5 -150°; C5-C6-C7-C8 160° | 17.9 |

17
OB(O)[C@H]1C[C@H]1/C=C\Cl conformer 1, 0.0 kJ/mol
O 0.12 0.63 -2.89
B 0.54 0.16 -1.68
O 1.76 0.57 -1.23
C -0.31 -0.81 -0.81
C 0.34 -1.65 0.26
C -0.56 -0.54 0.69
C -0.00 0.65 1.33
C -0.62 1.41 2.24
Cl -2.23 1.11 2.80
H -0.75 0.33 -3.14
H 2.18 1.17 -1.86
H -1.17 -1.27 -1.29
H -0.01 -2.66 0.39
H 1.41 -1.50 0.40
H -1.54 -0.83 1.03
H 1.00 0.94 1.06
H -0.16 2.27 2.70

17
OB(O)[C@H]1C[C@H]1/C=C\Cl conformer 2, 16.0 kJ/mol
O 1.78 0.42 1.37
B 0.86 1.33 0.96
O 1.23 2.63 1.11
C -0.55 0.95 0.38
C -0.82 0.94 -1.11
C -0.86 -0.35 -0.35
C 0.22 -1.33 -0.58
C 0.17 -2.63 -0.30
Cl -1.19 -3.40 0.43
H 1.46 -0.48 1.28
H 0.57 3.24 0.78
H -1.39 1.31 0.97
H -1.76 1.34 -1.46
H 0.01 1.09 -1.77
H -1.83 -0.78 -0.15
H 1.13 -0.97 -1.04
H 0.98 -3.31 -0.52

17
OB(O)[C@H]1C[C@H]1/C=C\Cl conformer 3, 17.9 kJ/mol
O 0.62 0.94 2.14
B -0.40 0.99 1.25
O -0.90 2.23 0.99
C -0.97 -0.31 0.57
C -1.59 -0.31 -0.81
C -0.22 -0.90 -0.63
C 0.97 -0.19 -1.15
C 2.21 -0.41 -0.73
Cl 2.57 -1.57 0.51
H 1.01 0.07 2.19
H -1.66 2.19 0.41
H -1.36 -1.07 1.24
H -2.41 -0.98 -1.00
H -1.64 0.63 -1.34
H -0.15 -1.98 -0.64
H 0.84 0.57 -1.90
H 3.08 0.10 -1.10

OB(O)[C@H]1C[C@@H]1/C=C\Cl:

| conformer | shape | energy above the lowest (kJ/mol) |
| --- | --- | --- |
| 1 | H10-O1-B2-O3 1°; O1-B2-O3-H11 -180°; O1-B2-C4-C5 -27°; C5-C6-C7-C8 150° | 0.0 |
| 2 | H10-O1-B2-O3 2°; O1-B2-O3-H11 -177°; O1-B2-C4-C5 -24°; C5-C6-C7-C8 -137° | 7.8 |
| 3 | H10-O1-B2-O3 1°; O1-B2-O3-H11 0°; O1-B2-C4-C5 -31°; C5-C6-C7-C8 148° | 10.6 |
| 4 | H10-O1-B2-O3 180°; O1-B2-O3-H11 -179°; O1-B2-C4-C5 -31°; C5-C6-C7-C8 148° | 13.5 |

17
OB(O)[C@H]1C[C@@H]1/C=C\Cl conformer 1, 0.0 kJ/mol
O -0.16 -1.91 1.79
B -1.08 -1.00 1.36
O -2.40 -1.30 1.55
C -0.57 0.29 0.68
C 0.80 0.82 1.03
C 0.61 0.15 -0.29
C 0.59 0.98 -1.51
C 0.98 0.61 -2.73
Cl 1.59 -0.97 -3.10
H -0.57 -2.69 2.18
H -2.99 -0.62 1.22
H -1.29 1.05 0.39
H 0.94 1.89 1.03
H 1.36 0.28 1.78
H 1.02 -0.84 -0.40
H 0.23 1.99 -1.41
H 0.94 1.26 -3.58

17
OB(O)[C@H]1C[C@@H]1/C=C\Cl conformer 2, 7.8 kJ/mol
O 1.25 -1.85 -1.41
B -0.02 -1.40 -1.24
O -0.91 -1.61 -2.26
C -0.37 -0.66 0.07
C 0.45 -0.91 1.32
C 0.63 0.37 0.59
C 0.11 1.63 1.16
C -0.53 2.58 0.47
Cl -0.85 2.44 -1.22
H 1.38 -2.25 -2.28
H -1.77 -1.23 -2.09
H -1.40 -0.39 0.26
H -0.07 -0.87 2.27
H 1.24 -1.64 1.26
H 1.53 0.47 -0.01
H 0.26 1.83 2.21
H -0.90 3.49 0.90

17
OB(O)[C@H]1C[C@@H]1/C=C\Cl conformer 3, 10.6 kJ/mol
O -2.16 1.27 -0.29
B -0.98 1.67 0.28
O -0.62 2.98 0.47
C -0.01 0.56 0.75
C -0.56 -0.76 1.22
C 0.11 -0.69 -0.12
C 1.44 -1.28 -0.28
C 1.94 -1.84 -1.37
Cl 1.07 -1.98 -2.86
H -2.74 1.98 -0.58
H -1.26 3.62 0.16
H 0.92 0.88 1.21
H -0.02 -1.26 2.01
H -1.63 -0.88 1.23
H -0.53 -0.73 -0.98
H 2.10 -1.26 0.59
H 2.94 -2.26 -1.42

17
OB(O)[C@H]1C[C@@H]1/C=C\Cl conformer 4, 13.5 kJ/mol
O -1.54 1.43 1.84
B -1.50 1.41 0.48
O -2.61 1.92 -0.13
C -0.28 0.87 -0.33
C 1.12 0.96 0.23
C 0.45 -0.38 0.18
C 0.91 -1.36 -0.80
C 0.91 -2.69 -0.66
Cl 0.36 -3.49 0.77
H -0.75 1.07 2.26
H -2.56 1.90 -1.08
H -0.33 0.92 -1.41
H 1.92 1.13 -0.47
H 1.25 1.43 1.19
H 0.10 -0.79 1.11
H 1.29 -0.98 -1.75
H 1.27 -3.36 -1.42

OB(O)[C@H]1C[C@H]1/C=C\F:

| conformer | shape | energy above the lowest (kJ/mol) |
| --- | --- | --- |
| 1 | H10-O1-B2-O3 1°; O1-B2-O3-H11 -179°; O1-B2-C4-C5 -20°; C5-C6-C7-C8 -149° | 0.0 |
| 2 | H10-O1-B2-O3 1°; O1-B2-O3-H11 0°; O1-B2-C4-C5 -22°; C5-C6-C7-C8 -149° | 12.0 |
| 3 | H10-O1-B2-O3 1°; O1-B2-O3-H11 3°; O1-B2-C4-C5 161°; C5-C6-C7-C8 -30° | 23.3 |

17
OB(O)[C@H]1C[C@H]1/C=C\F conformer 1, 0.0 kJ/mol
O 1.63 -0.68 -1.33
B 1.69 0.29 -0.37
O 2.90 0.51 0.23
C 0.42 1.11 -0.03
C -0.74 1.16 -1.00
C -0.92 0.41 0.28
C -1.02 -1.06 0.26
C -1.73 -1.76 1.13
F -2.42 -1.18 2.13
H 2.49 -1.12 -1.44
H 2.87 1.19 0.90
H 0.56 2.01 0.56
H -0.63 0.58 -1.90
H -1.26 2.10 -1.11
H -1.51 0.90 1.04
H -0.49 -1.61 -0.50
H -1.83 -2.84 1.14

17
OB(O)[C@H]1C[C@H]1/C=C\F conformer 2, 12.0 kJ/mol
O -2.02 0.18 0.61
B -1.36 1.05 -0.22
O -1.98 1.81 -1.17
C 0.18 1.21 -0.06
C 0.85 0.84 1.25
C 1.11 -0.01 0.04
C 0.58 -1.38 -0.02
C 1.17 -2.38 -0.66
F 2.33 -2.20 -1.34
H -2.97 0.12 0.46
H -2.92 1.69 -1.24
H 0.62 2.04 -0.59
H 1.65 1.48 1.60
H 0.22 0.42 2.02
H 2.06 0.13 -0.44
H -0.34 -1.61 0.49
H 0.81 -3.39 -0.72

17
OB(O)[C@H]1C[C@H]1/C=C\F conformer 3, 23.3 kJ/mol
O -1.43 -1.26 2.21
B -1.13 -0.62 1.03
O -1.72 0.54 0.62
C -0.06 -1.28 0.12
C 0.02 -0.91 -1.35
C 1.12 -0.47 -0.44
C 1.33 0.94 -0.05
C 1.05 2.03 -0.75
F 0.51 1.99 -1.98
H -2.12 -0.84 2.73
H -2.35 0.92 1.24
H 0.20 -2.30 0.36
H -0.67 -0.15 -1.69
H 0.23 -1.69 -2.05
H 2.03 -1.05 -0.50
H 1.78 1.13 0.92
H 1.22 3.04 -0.41